## Computed conformers (isolated molecules, atoms numbered as in the SMILES, hydrogens last, ±0.004 eV)

### OCC/C=C(\O)CO

{"conformer": "1", "shape": "H9-O1-C2-C3 -162°; O1-C2-C3-C4 72°; C2-C3-C4-C5 -75°; C4-C5-O6-H15 25°; C4-C5-C7-O8 -126°; hydrogen bond O6-H···O1 1.81 Å", "energy_above_the_lowest_ev": 0.000}
{"conformer": "2", "shape": "H9-O1-C2-C3 164°; O1-C2-C3-C4 -72°; C2-C3-C4-C5 72°; C4-C5-O6-H15 -23°; C4-C5-C7-O8 -124°; hydrogen bond O6-H···O1 1.81 Å", "energy_above_the_lowest_ev": 0.036}
{"conformer": "3", "shape": "H9-O1-C2-C3 62°; O1-C2-C3-C4 72°; C2-C3-C4-C5 -30°; C4-C5-O6-H15 -6°; C4-C5-C7-O8 -8°; hydrogen bond O6-H···O1 1.73 Å", "energy_above_the_lowest_ev": 0.096}
{"conformer": "4", "shape": "H9-O1-C2-C3 17°; O1-C2-C3-C4 59°; C2-C3-C4-C5 -86°; C4-C5-O6-H15 164°; C4-C5-C7-O8 -135°; hydrogen bond O6-H···O8 2.19 Å", "energy_above_the_lowest_ev": 0.096}
{"conformer": "5", "shape": "H9-O1-C2-C3 25°; O1-C2-C3-C4 -73°; C2-C3-C4-C5 83°; C4-C5-O6-H15 164°; C4-C5-C7-O8 -137°; hydrogen bond O6-H···O8 2.20 Å", "energy_above_the_lowest_ev": 0.107}

### OCC/C=C(/O)CS

{"conformer": "1", "shape": "H9-O1-C2-C3 62°; O1-C2-C3-C4 -69°; C2-C3-C4-C5 92°; C4-C5-O6-H15 1°; C4-C5-C7-S8 -109°", "energy_above_the_lowest_ev": 0.000}
{"conformer": "2", "shape": "H9-O1-C2-C3 -60°; O1-C2-C3-C4 62°; C2-C3-C4-C5 -98°; C4-C5-O6-H15 155°; C4-C5-C7-S8 -131°", "energy_above_the_lowest_ev": 0.013}
{"conformer": "3", "shape": "H9-O1-C2-C3 -56°; O1-C2-C3-C4 62°; C2-C3-C4-C5 -105°; C4-C5-O6-H15 5°; C4-C5-C7-S8 -97°", "energy_above_the_lowest_ev": 0.075}
{"conformer": "4", "shape": "H9-O1-C2-C3 64°; O1-C2-C3-C4 -179°; C2-C3-C4-C5 -106°; C4-C5-O6-H15 154°; C4-C5-C7-S8 -131°", "energy_above_the_lowest_ev": 0.094}
{"conformer": "5", "shape": "H9-O1-C2-C3 -65°; O1-C2-C3-C4 179°; C2-C3-C4-C5 108°; C4-C5-O6-H15 156°; C4-C5-C7-S8 -133°", "energy_above_the_lowest_ev": 0.095}

### OCC/C=C(\O)CS

{"conformer": "1", "shape": "H9-O1-C2-C3 -158°; O1-C2-C3-C4 72°; C2-C3-C4-C5 -75°; C4-C5-O6-H15 25°; C4-C5-C7-S8 -114°; hydrogen bond O6-H···O1 1.81 Å", "energy_above_the_lowest_ev": 0.000}
{"conformer": "2", "shape": "H9-O1-C2-C3 -166°; O1-C2-C3-C4 71°; C2-C3-C4-C5 -75°; C4-C5-O6-H15 23°; C4-C5-C7-S8 113°; hydrogen bond O6-H···O1 1.82 Å", "energy_above_the_lowest_ev": 0.021}
{"conformer": "3", "shape": "H9-O1-C2-C3 76°; O1-C2-C3-C4 76°; C2-C3-C4-C5 -56°; C4-C5-O6-H15 16°; C4-C5-C7-S8 -113°; hydrogen bond O6-H···O1 1.75 Å", "energy_above_the_lowest_ev": 0.052}
{"conformer": "4", "shape": "H9-O1-C2-C3 20°; O1-C2-C3-C4 -71°; C2-C3-C4-C5 84°; C4-C5-O6-H15 158°; C4-C5-C7-S8 -134°", "energy_above_the_lowest_ev": 0.082}
{"conformer": "5", "shape": "H9-O1-C2-C3 -95°; O1-C2-C3-C4 62°; C2-C3-C4-C5 -80°; C4-C5-O6-H15 24°; C4-C5-C7-S8 -103°; hydrogen bond O6-H···O1 1.96 Å", "energy_above_the_lowest_ev": 0.093}

### OCC/C=C(/O)Cc1ccncc1

{"conformer": "1", "shape": "H14-O1-C2-C3 -56°; O1-C2-C3-C4 62°; C2-C3-C4-C5 -104°; C4-C5-O6-H20 5°; C4-C5-C7-C8 -96°", "energy_above_the_lowest_ev": 0.000}
{"conformer": "2", "shape": "H14-O1-C2-C3 -58°; O1-C2-C3-C4 62°; C2-C3-C4-C5 -99°; C4-C5-O6-H20 161°; C4-C5-C7-C8 -123°", "energy_above_the_lowest_ev": 0.031}
{"conformer": "3", "shape": "H14-O1-C2-C3 -179°; O1-C2-C3-C4 67°; C2-C3-C4-C5 -121°; C4-C5-O6-H20 -4°; C4-C5-C7-C8 113°", "energy_above_the_lowest_ev": 0.037}
{"conformer": "4", "shape": "H14-O1-C2-C3 180°; O1-C2-C3-C4 -180°; C2-C3-C4-C5 102°; C4-C5-O6-H20 3°; C4-C5-C7-C8 -88°", "energy_above_the_lowest_ev": 0.040}
{"conformer": "5", "shape": "H14-O1-C2-C3 180°; O1-C2-C3-C4 -176°; C2-C3-C4-C5 -115°; C4-C5-O6-H20 4°; C4-C5-C7-C8 -96°", "energy_above_the_lowest_ev": 0.071}